Computed conformers of C#C[C@@H]1CC[C@H]([N+](=O)[O-])C1 (isolated molecules, atoms numbered as in the SMILES, hydrogens last, machine-learned potential, ±0.1 kcal/mol):

| conformer | shape | relative energy (kcal/mol) |
| --- | --- | --- |
| 1 | C5-C6-N7-O8 -50° | 0.00 |
| 2 | C5-C6-N7-O8 -73° | 1.16 |